# Enthalpies of isomers, computed (isolated molecules, 298.15 K)

## C6H11ClFNOS (±0.2 kcal/mol)

isomer: enthalpy above the lowest of these (kcal/mol)
CO[C@H]1S[C@](F)(Cl)NC[C@H]1C: 0.0
CO[C@H]1S[C@](F)(Cl)NC[C@@H]1C: 0.2
CO[C@H]1S[C@@](F)(Cl)NC[C@@H]1C: 1.4
CO[C@H]1S[C@@](F)(Cl)NC[C@H]1C: 1.7

## C13H11NO2 (±0.7 kcal/mol)

C=C(/C=C/c1ccc(C#N)cc1)OC(C)=O: 0.0
N#Cc1ccc(/C=C(/C(=O)O)C2CC2)cc1: 2.2
c1ccc(O[C@H]2O[C@@H]2c2ccncc2)cc1: 16.8
C=C(/C=C/C#CC)c1ccc([N+](=O)[O-])cc1: 96.6

## C6H12BNO3 (±0.2 kcal/mol)

CN(C)CC(=O)/C=C\B(O)O: 0.0
CN(C)CC(=O)/C=C/B(O)O: 3.0

## C9H14ClNO2 (±0.2 kcal/mol)

O=[N+]([O-])[C@H]1CC[C@H](C2CC2)C[C@@H]1Cl: 0.0
O=[N+]([O-])[C@H]1CC[C@H](C2CC2)C[C@H]1Cl: 0.8
O=[N+]([O-])[C@H]1CC[C@@H](C2CC2)C[C@@H]1Cl: 1.0
O=[N+]([O-])[C@H]1CC[C@@H](C2CC2)C[C@H]1Cl: 2.6

## C15H18N4O3S (±1 kcal/mol)

NS(=O)(=O)[C@H]1CC[C@@H](NC(=O)Nc2cnc3ccccc3c2)C1: 0.0
CC(C)c1nccc(NC(N)=O)c1S(=O)(=O)Nc1ccccc1: 9.7
CC(C)(C)c1coc(CNS(=O)(=O)c2cncc3cc[nH]c23)n1: 31.5
CNc1cccc2c1[C@H](S(=O)(=O)Nc1nccnc1OC)CC2: 33.3
Cn1nnnc1C(=O)c1cc(S(C)(=O)=O)cc2c1CCCCC2: 61.1
CC[C@H]1C[C@@H](C(=O)Nc2cccc(Sc3nnon3)c2)CCO1: 84.4
C#C[C@H]1C[C@H]2C[C@H]3CSC[C@H](NC(=O)Oc4nnon4)[C@@H]3[C@H]2C1: 108.3
CC[C@H](/C=C/c1ccc(C(C)C)c([N+](=O)[O-])c1)Sc1nnon1: 157.8

## C4H7NO3 (±0.4 kcal/mol)

C1N[C@H]2OCO[C@H]2O1: 0.0
O=C(O)[C@H]1CCNO1: 9.2

## C16H24N5OP (±0.3 kcal/mol)

CP(C)[C@]1(C(=O)N[C@@H]2CCNc3cncnc32)CN[C@H]2CC[C@H]21: 0.0
CP(C)[C@]1(C(=O)N[C@H]2CCNc3cncnc32)CN[C@@H]2CC[C@@H]21: 2.5
CP(C)[C@]1(C(=O)N[C@H]2CCNc3cncnc32)CN[C@@H]2CC[C@H]21: 22.9
CP(C)[C@]1(C(=O)N[C@H]2CCNc3cncnc32)CN[C@H]2CC[C@@H]21: 23.9

## C12H17NO2 (±0.2 kcal/mol)

NC[C@H]1CC[C@@H](COc2ccccc2)O1: 0.0
NC[C@H]1CC[C@H](COc2ccccc2)O1: 0.6